Conformers of CN(C)COC(=O)c1cccc(C(=O)O)c1, computed (isolated molecules, atoms numbered as in the SMILES, hydrogens last, machine-learned potential, ±0.4 kJ/mol)

conformer: shape | ΔE (kJ/mol)
1: C1-N2-C4-O5 -61°; N2-C4-O5-C6 -99°; C4-O5-C6-O7 -2°; O5-C6-C8-C9 -179°; C11-C12-C13-O14 179° | 0.00
2: C1-N2-C4-O5 -61°; N2-C4-O5-C6 -98°; C4-O5-C6-O7 -3°; O5-C6-C8-C9 4°; C11-C12-C13-O14 1° | 0.75
3: C1-N2-C4-O5 -65°; N2-C4-O5-C6 -179°; C4-O5-C6-O7 0°; O5-C6-C8-C9 -180°; C11-C12-C13-O14 180° | 0.88
4: C1-N2-C4-O5 -65°; N2-C4-O5-C6 -176°; C4-O5-C6-O7 0°; O5-C6-C8-C9 -177°; C11-C12-C13-O14 -1° | 1.10
5: C1-N2-C4-O5 -65°; N2-C4-O5-C6 180°; C4-O5-C6-O7 0°; O5-C6-C8-C9 0°; C11-C12-C13-O14 0° | 2.18